## Bonds broken and formed, computed (gas phase, 298.15 K, bond dissociation enthalpies in kJ/mol, from a machine-learned potential, ±2 kJ/mol)

OCc1ncc(Br)cn1 + OO (hydrogen peroxide) -> OCO + Oc1ncc(Br)cn1
Broken: C-C in OCc1ncc(Br)cn1 421.0, O-O in OO (hydrogen peroxide) 209.5
Formed: C-O in OCO 412.8, C-O in Oc1ncc(Br)cn1 494.4
ΔH = 630.5 - 907.2 = -276.7 kJ/mol

OCc1ncc(C2CC2)cn1 + ClCl (chlorine) -> OCc1ncc(Cl)cn1 + ClC1CC1 (chlorocyclopropane)
Broken: C-C in OCc1ncc(C2CC2)cn1 481.6, Cl-Cl in ClCl (chlorine) 242.0
Formed: C-Cl in OCc1ncc(Cl)cn1 405.5, C-Cl in ClC1CC1 (chlorocyclopropane) 383.8
ΔH = 723.6 - 789.3 = -65.7 kJ/mol

OCc1ncc(Cc2ccccc2)cn1 + Cl (hydrogen chloride) -> ClCc1ccccc1 (chloromethylbenzene) + OCc1ncccn1
Broken: C-C in OCc1ncc(Cc2ccccc2)cn1 390.0, Cl-H in Cl (hydrogen chloride) 431.1
Formed: C-Cl in ClCc1ccccc1 (chloromethylbenzene) 299.6, C-H in OCc1ncccn1 481.6
ΔH = 821.1 - 781.2 = 39.9 kJ/mol

OCc1ncc(Cl)cn1 + S (hydrogen sulfide) -> OCc1ncc(S)cn1 + Cl (hydrogen chloride)
Broken: C-Cl in OCc1ncc(Cl)cn1 405.5, S-H in S (hydrogen sulfide) 380.5
Formed: C-S in OCc1ncc(S)cn1 370.9, Cl-H in Cl (hydrogen chloride) 431.1
ΔH = 786.0 - 802.0 = -16.0 kJ/mol

OCc1ncc(F)cn1 + Cl (hydrogen chloride) -> OC(Cl)c1ncc(F)cn1 + [H][H] (hydrogen)
Broken: C-H in OCc1ncc(F)cn1 335.7, Cl-H in Cl (hydrogen chloride) 431.1
Formed: C-Cl in OC(Cl)c1ncc(F)cn1 280.4, H-H in [H][H] (hydrogen) 435.4
ΔH = 766.8 - 715.8 = 51.0 kJ/mol

OCc1ncc(S)cn1 + [H][H] (hydrogen) -> S (hydrogen sulfide) + OCc1ncccn1
Broken: S-C in OCc1ncc(S)cn1 370.9, H-H in [H][H] (hydrogen) 435.4
Formed: S-H in S (hydrogen sulfide) 380.5, C-H in OCc1ncccn1 481.6
ΔH = 806.3 - 862.1 = -55.8 kJ/mol

Oc1cnc(-c2ccccc2)nc1 + [H][H] (hydrogen) -> O (water) + c1ccc(-c2ncccn2)cc1
Broken: O-C in Oc1cnc(-c2ccccc2)nc1 466.1, H-H in [H][H] (hydrogen) 435.4
Formed: O-H in O (water) 496.4, C-H in c1ccc(-c2ncccn2)cc1 480.4
ΔH = 901.5 - 976.8 = -75.3 kJ/mol